Electron affinities of radicals (computed, gas phase, 298.15 K, ±0.5 kcal/mol)

radical                        anion                           electron affinity (kcal/mol)
[O]Nc1cccnc1                   [O-]Nc1cccnc1                   30.1
O[N]c1cccnc1                   O[N-]c1cccnc1                   36.3
COC(=O)[CH]Oc1cccc(C(C)=O)c1   COC(=O)[CH-]Oc1cccc(C(C)=O)c1   45.1
[CH2]C(=O)OCC(N)CCl            [CH2-]C(=O)OCC(N)CCl            47.6
[CH2]C(=O)c1cccc(OCC(=O)OC)c1  [CH2-]C(=O)c1cccc(OCC(=O)OC)c1  51.0
CC(C)c1ccccc1C([O])=O          CC(C)c1ccccc1C(=O)[O-]          82.9